# Enthalpies of homolysis (computed, gas phase, 298.15 K, machine-learned potential, ±0.5 kcal/mol)

## CC(=O)c1cc(C#N)[nH]n1

{"bond": "C-C", "radicals_formed": "[CH3] (methyl radical) + N#Cc1cc([C]=O)n[nH]1", "enthalpy_of_homolysis_kcal_per_mol": 88.5}
{"bond": "C-H", "radicals_formed": "[CH2]C(=O)c1cc(C#N)[nH]n1 + [H] (hydrogen atom)", "enthalpy_of_homolysis_kcal_per_mol": 95.9}
{"bond": "C-C", "radicals_formed": "C[C]=O (acetyl radical) + N#Cc1c[c]n[nH]1", "enthalpy_of_homolysis_kcal_per_mol": 104.0}
{"bond": "N-H", "radicals_formed": "CC(=O)C1=N[N]C(C#N)=C1 + [H] (hydrogen atom)", "enthalpy_of_homolysis_kcal_per_mol": 109.6}
{"bond": "C-H", "radicals_formed": "CC(=O)c1[c]c(C#N)[nH]n1 + [H] (hydrogen atom)", "enthalpy_of_homolysis_kcal_per_mol": 123.4}
{"bond": "C-C", "radicals_formed": "CC(=O)c1c[c][nH]n1 + [C]#N", "enthalpy_of_homolysis_kcal_per_mol": 137.2}

## Nc1ccccc1C(=O)O

{"bond": "N-H", "radicals_formed": "[NH]c1ccccc1C(=O)O + [H] (hydrogen atom)", "enthalpy_of_homolysis_kcal_per_mol": 93.1}
{"bond": "C-N", "radicals_formed": "[NH2] (amino radical) + O=C(O)c1[c]cccc1", "enthalpy_of_homolysis_kcal_per_mol": 108.8}
{"bond": "C-O", "radicals_formed": "Nc1ccccc1[C]=O + [OH] (hydroxyl radical)", "enthalpy_of_homolysis_kcal_per_mol": 109.0}
{"bond": "O-H", "radicals_formed": "Nc1ccccc1C([O])=O + [H] (hydrogen atom)", "enthalpy_of_homolysis_kcal_per_mol": 110.5}
{"bond": "C-C", "radicals_formed": "Nc1[c]cccc1 + O=[C]O", "enthalpy_of_homolysis_kcal_per_mol": 110.9}
{"bond": "C-H", "radicals_formed": "Nc1c[c]ccc1C(=O)O + [H] (hydrogen atom)", "enthalpy_of_homolysis_kcal_per_mol": 112.3}
{"bond": "C-H", "radicals_formed": "Nc1ccc[c]c1C(=O)O + [H] (hydrogen atom)", "enthalpy_of_homolysis_kcal_per_mol": 113.2}
{"bond": "C-H", "radicals_formed": "Nc1[c]cccc1C(=O)O + [H] (hydrogen atom)", "enthalpy_of_homolysis_kcal_per_mol": 113.6}
{"bond": "C-H", "radicals_formed": "Nc1cc[c]cc1C(=O)O + [H] (hydrogen atom)", "enthalpy_of_homolysis_kcal_per_mol": 114.2}